Computed electron affinities of radicals (isolated molecules, 298.15 K, machine-learned potential, ±1.9 kJ/mol)

| radical | anion | electron affinity (kJ/mol) |
| --- | --- | --- |
| CCCC(C)[NH] | CCCC(C)[NH-] | 88.4 |
| CCC[C](C)C=O | CCC[C-](C)C=O | 151.5 |
| CCC[C](C)S(C)(=O)=O | CCC[C-](C)S(C)(=O)=O | 168.7 |
| CCCC(C)C[O] | CCCC(C)C[O-] | 183.8 |
| CCCC(C)[O] | CCCC(C)[O-] | 189.0 |
| COC(=O)C(C)[CH]C(=O)O | COC(=O)C(C)[CH-]C(=O)O | 198.3 |
| CCCC(C)[S] | CCCC(C)[S-] | 204.8 |
| [CH2]S(=O)(=O)C(C)CCC | [CH2-]S(=O)(=O)C(C)CCC | 217.7 |
| COC(=O)[C](C)CC(=O)O | COC(=O)[C-](C)CC(=O)O | 225.8 |
| COC(=O)C(C)CC([O])=O | COC(=O)C(C)CC(=O)[O-] | 349.0 |